**Calculated bonds broken and formed (isolated molecules, 298.15 K, bond dissociation enthalpies in kcal/mol, machine-learned potential, ±0.4 kcal/mol)**

FCN1CC1 + hydrogen ([H][H]) → hydrogen fluoride (F) + CN1CC1
Broken: F-C in FCN1CC1 113.0, H-H in hydrogen ([H][H]) 104.1
Formed: F-H in hydrogen fluoride (F) 136.3, C-H in CN1CC1 96.0
ΔH = 217.1 - 232.3 = -15.2 kcal/mol

FN1CC1 + hydrogen chloride (Cl) → FN1CC1Cl + hydrogen ([H][H])
Broken: C-H in FN1CC1 105.6, Cl-H in hydrogen chloride (Cl) 103.0
Formed: C-Cl in FN1CC1Cl 87.3, H-H in hydrogen ([H][H]) 104.1
ΔH = 208.6 - 191.4 = 17.2 kcal/mol